# Vibrations, calculated (gas phase, harmonic)

## CC(C)(C)[C@@]1(Cc2nn[nH]n2)[C@H](NN)CO[C@@H]1Cl, C10H19ClN6O

Vibrational wavenumbers, cm⁻¹: 36, 68, 74, 83, 98, 131, 157, 183, 210, 232, 235, 250, 274, 278, 297, 309, 322, 334, 350, 400, 409, 413, 425, 445, 472, 493, 535, 602, 644, 688, 709, 733, 745, 769, 801, 821, 857, 888, 925, 948, 952, 965, 969, 984, 1015, 1033, 1042, 1052, 1057, 1069, 1106, 1129, 1138, 1143, 1176, 1183, 1205, 1226, 1249, 1252, 1258, 1262, 1271, 1274, 1298, 1314, 1334, 1348, 1361, 1386, 1399, 1409, 1411, 1441, 1484, 1490, 1493, 1499, 1508, 1512, 1518, 1522, 1530, 1539, 1541, 1683, 3033, 3043, 3048, 3069, 3085, 3105, 3106, 3113, 3118, 3128, 3139, 3144, 3146, 3148, 3189, 3475, 3508, 3576, 3658
Zero-point energy: 196.6 kcal/mol
Entropy at 298.15 K (vibrations below 60 cm^-1 counted as 60): 553.3 J/(mol K)
Rotational constants (GHz): 0.526, 0.332, 0.304

## CC(C)(C)[C@@]1(Cl)C[C@@H](C(F)(F)F)CC[C@@H]1C(=O)O, C12H18ClF3O2

Vibrational wavenumbers, cm⁻¹: 50, 58, 69, 92, 109, 122, 148, 166, 199, 219, 227, 246, 255, 277, 292, 302, 312, 326, 346, 361, 378, 414, 418, 434, 470, 475, 531, 554, 570, 583, 611, 634, 654, 712, 775, 788, 809, 868, 876, 922, 937, 952, 957, 969, 985, 1009, 1038, 1040, 1054, 1088, 1105, 1135, 1150, 1164, 1187, 1209, 1228, 1248, 1261, 1266, 1272, 1289, 1311, 1332, 1348, 1356, 1372, 1388, 1390, 1396, 1406, 1412, 1434, 1439, 1483, 1493, 1497, 1500, 1502, 1509, 1520, 1525, 1533, 1799, 3037, 3039, 3040, 3054, 3055, 3055, 3072, 3076, 3103, 3108, 3114, 3114, 3123, 3127, 3128, 3143, 3159, 3760
Zero-point energy: 185.1 kcal/mol
Entropy at 298.15 K (vibrations below 60 cm^-1 counted as 60): 564.9 J/(mol K)
Rotational constants (GHz): 0.599, 0.265, 0.235

## CC(C)(C)[C@@]1(Cl)CCCCCN1, C10H20ClN

Vibrational wavenumbers, cm⁻¹: 80, 106, 143, 203, 213, 235, 245, 269, 281, 287, 317, 326, 332, 344, 362, 376, 409, 454, 471, 516, 544, 638, 704, 729, 784, 844, 860, 868, 910, 944, 951, 957, 966, 998, 1023, 1041, 1047, 1074, 1101, 1130, 1155, 1204, 1239, 1242, 1253, 1266, 1286, 1296, 1334, 1337, 1375, 1382, 1392, 1396, 1402, 1405, 1411, 1429, 1480, 1485, 1490, 1492, 1496, 1498, 1500, 1507, 1512, 1517, 1530, 1538, 3017, 3018, 3029, 3033, 3036, 3045, 3046, 3067, 3072, 3079, 3089, 3104, 3105, 3112, 3113, 3122, 3124, 3128, 3148, 3598
Zero-point energy: 183.0 kcal/mol
Entropy at 298.15 K (vibrations below 60 cm^-1 counted as 60): 457.1 J/(mol K)
Rotational constants (GHz): 1.157, 0.646, 0.568